Electron affinities of radicals (calculated, isolated molecules, 298.15 K, from a machine-learned potential, ±0.5 kcal/mol):

radical: anion | electron affinity (kcal/mol)
C[Si](C)(C)CC(=O)O[O]: C[Si](C)(C)CC(=O)O[O-] | 54.6
[CH2]C(=O)OC1CCC(C#N)C1=O: [CH2-]C(=O)OC1CCC(C#N)C1=O | 58.9
[CH2]S(=O)(=O)c1cnccc1N: [CH2-]S(=O)(=O)c1cnccc1N | 59.4
CC(=O)O[C]1CCC(C#N)C1=O: CC(=O)O[C-]1CCC(C#N)C1=O | 60.1
C[Si](C)(C)[CH]C(=O)OO: C[Si](C)(C)[CH-]C(=O)OO | 60.7
CC(=O)OC1CC[C](C#N)C1=O: CC(=O)OC1CC[C-](C#N)C1=O | 69.1
CS(=O)(=O)c1cnccc1[NH]: CS(=O)(=O)c1cnccc1[NH-] | 71.7
[O]C(=O)c1ncccc1CCO: O=C([O-])c1ncccc1CCO | 93.3